# Computed heats of reaction (isolated molecules, 298.15 K, ±0.6 kcal/mol)

reaction,type,ΔH (kcal/mol),Gibbs energy of reaction (kcal/mol)
OCCC1C=C1 + ClCl → OC(Cl)CC1C=C1 + Cl,chlorination of a saturated carbon,-34.7,-34.2
C1=CC=CC(c2ccco2)C=C1 + Br → BrC1C=CC(c2ccco2)C=CC1,addition of hydrogen bromide to the C=C bond,-5.3,5.4
COC(=O)CSCF + C → CCSCF + COC=O,exchange of groups with methane,7.9,5.7
C#Cc1ccc(C(C)(C)C)cc1 + C → C#C + Cc1ccc(C(C)(C)C)cc1,exchange of groups with methane,8.5,7.8
C=CNC(=O)NS(C)(=O)=O + Cl → CC(Cl)NC(=O)NS(C)(=O)=O,addition of hydrogen chloride to the C=C bond,-15.6,-4.6
O=Cn1cnnn1 + [H][H] → OCn1cnnn1,hydrogenation of the C=O bond,-15.5,-7.3